**Heats of reaction (computed, isolated molecules, 298.15 K, ±3 kJ/mol)**

reaction	type	reaction enthalpy (kJ/mol)	ΔG (kJ/mol)
C#CCNC(=O)C(N)N + C → C#C + CCNC(=O)C(N)N	exchange of groups with methane	16	16